Computed reaction enthalpies from bond strengths (isolated molecules, 298.15 K, bond dissociation enthalpies in kJ/mol, from a machine-learned potential, ±2 kJ/mol)

O=Cc1cncc(C(=O)O)c1 + hydrogen bromide (Br) → O=C(O)c1cncc(Br)c1 + formaldehyde (C=O): ΔH 64.8 kJ/mol
  broken: C-C in O=Cc1cncc(C(=O)O)c1 409.5, Br-H in hydrogen bromide (Br) 364.7
  formed: C-Br in O=C(O)c1cncc(Br)c1 340.9, C-H in formaldehyde (C=O) 368.5

O=Cc1cncc(O)c1 + hydrogen peroxide (OO) → water (O) + O=C(O)c1cncc(O)c1: ΔH -363.9 kJ/mol
  broken: H-C in O=Cc1cncc(O)c1 383.1, O-O in hydrogen peroxide (OO) 209.5
  formed: H-O in water (O) 496.4, C-O in O=C(O)c1cncc(O)c1 460.1

O=Cc1cncc([N+](=O)[O-])c1 + hydrogen chloride (Cl) → O=[N+]([O-])c1cncc(Cl)c1 + formaldehyde (C=O): ΔH 70.0 kJ/mol
  broken: C-C in O=Cc1cncc([N+](=O)[O-])c1 408.1, Cl-H in hydrogen chloride (Cl) 431.1
  formed: C-Cl in O=[N+]([O-])c1cncc(Cl)c1 400.7, C-H in formaldehyde (C=O) 368.5